**Computed proton affinities (isolated molecules, 298.15 K, ±0.02 eV)**

CC(=O)NCOC(=S)CC=O:

| ion formed | atom | proton affinity (eV) |
| --- | --- | --- |
| CC(=[OH+])NCOC(=S)CC=O | O | 9.325 |

CC(=O)OCOC(=S)CC1CCC1:

| ion formed | atom | proton affinity (eV) |
| --- | --- | --- |
| CC(=O)OCOC(=[SH+])CC1CCC1 | S | 9.011 |
| CC(=[OH+])OCOC(=S)CC1CCC1 | O | 8.550 |
| CC(=O)[OH+]COC(=S)CC1CCC1 | O | 8.073 |
| CC(=O)OC[OH+]C(=S)CC1CCC1 | O | 7.978 |